Bond dissociation enthalpies, computed (isolated molecules, 298.15 K, some bonds left out, from a machine-learned potential, ±0.5 kcal/mol)

**CC(C)(C)N1CCOCC1**

bond,radicals formed,bond dissociation enthalpy (kcal/mol)
C-C,[CH3] + C[C](C)N1CCOCC1,81.1
C-N,C[C](C)C + C1COCC[N]1,75.9
C-H,[CH2]C(C)(C)N1CCOCC1 + [H],101.4
C-H,CC(C)(C)N1[CH]COCC1 + [H],92.1
C-H,CC(C)(C)N1C[CH]OCC1 + [H],97.1

**CC(C)C1CN(C#N)CCO1**

bond,radicals formed,bond dissociation enthalpy (kcal/mol)
C-C,[CH3] + C[CH]C1CN(C#N)CCO1,89.1
C-C,C[CH]C + N#CN1C[CH]OCC1,88.0
C-N,CC(C)C1C[N]CCO1 + [C]#N,109.9
C-H,[CH2]C(C)C1CN(C#N)CCO1 + [H],101.8
C-H,C[C](C)C1CN(C#N)CCO1 + [H],97.7
C-H,CC(C)[C]1CN(C#N)CCO1 + [H],96.9
C-H,CC(C)C1[CH]N(C#N)CCO1 + [H],95.8
C-H,CC(C)C1CN(C#N)[CH]CO1 + [H],95.8
C-H,CC(C)C1CN(C#N)C[CH]O1 + [H],97.7

**CC(C)C1CN(C(=O)O)CCO1**

bond,radicals formed,bond dissociation enthalpy (kcal/mol)
C-C,[CH3] + C[CH]C1CN(C(=O)O)CCO1,89.0
C-C,C[CH]C + O=C(O)N1C[CH]OCC1,87.6
C-N,CC(C)C1C[N]CCO1 + O=[C]O,96.9
C-O,CC(C)C1CN([C]=O)CCO1 + [OH],108.0
C-H,[CH2]C(C)C1CN(C(=O)O)CCO1 + [H],101.8
C-H,C[C](C)C1CN(C(=O)O)CCO1 + [H],97.6
C-H,CC(C)[C]1CN(C(=O)O)CCO1 + [H],96.5
C-H,CC(C)C1[CH]N(C(=O)O)CCO1 + [H],95.0
O-H,CC(C)C1CN(C([O])=O)CCO1 + [H],108.2
C-H,CC(C)C1CN(C(=O)O)[CH]CO1 + [H],94.5
C-H,CC(C)C1CN(C(=O)O)C[CH]O1 + [H],97.6

**CC(C)C1CN(C(F)(F)F)CCO1**

bond,radicals formed,bond dissociation enthalpy (kcal/mol)
C-C,[CH3] + C[CH]C1CN(C(F)(F)F)CCO1,88.5
C-C,C[CH]C + FC(F)(F)N1C[CH]OCC1,87.2
C-N,CC(C)C1C[N]CCO1 + F[C](F)F,96.3
C-F,CC(C)C1CN([C](F)F)CCO1 + [F],125.2
C-H,[CH2]C(C)C1CN(C(F)(F)F)CCO1 + [H],101.5
C-H,C[C](C)C1CN(C(F)(F)F)CCO1 + [H],97.1
C-H,CC(C)[C]1CN(C(F)(F)F)CCO1 + [H],96.2
C-H,CC(C)C1[CH]N(C(F)(F)F)CCO1 + [H],96.0
C-H,CC(C)C1CN(C(F)(F)F)[CH]CO1 + [H],96.3
C-H,CC(C)C1CN(C(F)(F)F)C[CH]O1 + [H],97.5

**CC(C)C1CN(C(N)=O)CCO1**

bond,radicals formed,bond dissociation enthalpy (kcal/mol)
C-C,[CH3] + C[CH]C1CN(C(N)=O)CCO1,89.0
C-C,C[CH]C + NC(=O)N1C[CH]OCC1,87.0
C-N,CC(C)C1C[N]CCO1 + N[C]=O,88.6
C-N,CC(C)C1CN([C]=O)CCO1 + [NH2],94.5
C-H,[CH2]C(C)C1CN(C(N)=O)CCO1 + [H],101.6
C-H,C[C](C)C1CN(C(N)=O)CCO1 + [H],97.4
C-H,CC(C)[C]1CN(C(N)=O)CCO1 + [H],96.0
C-H,CC(C)C1[CH]N(C(N)=O)CCO1 + [H],93.9
N-H,CC(C)C1CN(C([NH])=O)CCO1 + [H],106.3
C-H,CC(C)C1CN(C(N)=O)[CH]CO1 + [H],92.4
C-H,CC(C)C1CN(C(N)=O)C[CH]O1 + [H],97.0

**CC(C)C1CN(C2CC2)CCO1**

bond,radicals formed,bond dissociation enthalpy (kcal/mol)
C-C,[CH3] + C[CH]C1CN(C2CC2)CCO1,88.4
C-C,C[CH]C + [CH]1CN(C2CC2)CCO1,86.6
C-N,CC(C)C1C[N]CCO1 + [CH]1CC1,91.1
C-H,[CH2]C(C)C1CN(C2CC2)CCO1 + [H],101.1
C-H,C[C](C)C1CN(C2CC2)CCO1 + [H],97.0
C-H,CC(C)[C]1CN(C2CC2)CCO1 + [H],95.7
C-H,CC(C)C1[CH]N(C2CC2)CCO1 + [H],92.9
C-H,CC(C)C1CN([C]2CC2)CCO1 + [H],99.2
C-H,CC(C)C1CN(C2[CH]C2)CCO1 + [H],109.5
C-H,CC(C)C1CN(C2CC2)[CH]CO1 + [H],93.0
C-H,CC(C)C1CN(C2CC2)C[CH]O1 + [H],96.6

**CC(C)C1CN(CO)CCO1**

bond,radicals formed,bond dissociation enthalpy (kcal/mol)
C-C,[CH3] + C[CH]C1CN(CO)CCO1,88.9
C-C,C[CH]C + OCN1C[CH]OCC1,86.9
C-N,CC(C)C1C[N]CCO1 + [CH2]O,81.9
C-O,[CH2]N1CCOC(C(C)C)C1 + [OH],90.5
C-H,[CH2]C(C)C1CN(CO)CCO1 + [H],101.8
C-H,C[C](C)C1CN(CO)CCO1 + [H],97.4
C-H,CC(C)[C]1CN(CO)CCO1 + [H],96.1
C-H,CC(C)C1[CH]N(CO)CCO1 + [H],92.5
C-H,CC(C)C1CN([CH]O)CCO1 + [H],95.0
O-H,CC(C)C1CN(C[O])CCO1 + [H],104.9
C-H,CC(C)C1CN(CO)[CH]CO1 + [H],93.0
C-H,CC(C)C1CN(CO)C[CH]O1 + [H],96.9

**CC(C)C1CN(Cl)CCO1**

bond,radicals formed,bond dissociation enthalpy (kcal/mol)
C-C,[CH3] + C[CH]C1CN(Cl)CCO1,89.0
C-C,C[CH]C + ClN1C[CH]OCC1,87.4
Cl-N,CC(C)C1C[N]CCO1 + [Cl],58.6
C-H,[CH2]C(C)C1CN(Cl)CCO1 + [H],101.9
C-H,C[C](C)C1CN(Cl)CCO1 + [H],97.4
C-H,CC(C)[C]1CN(Cl)CCO1 + [H],96.3
C-H,CC(C)C1CN(Cl)C[CH]O1 + [H],97.3